## Bond dissociation enthalpy by substituent, calculated (gas phase, 298.15 K, ±0.5 kcal/mol)

substituent	molecule	product	bond dissociation enthalpy (kcal/mol)
vinyl	C=CCNS(=O)(=O)CS(C)(=O)=O	C=C[CH]NS(=O)(=O)CS(C)(=O)=O + [H]	80.5
carboxy	CS(=O)(=O)CS(=O)(=O)NCC(=O)O	CS(=O)(=O)CS(=O)(=O)N[CH]C(=O)O + [H]	87.2
amino	CS(=O)(=O)CS(=O)(=O)NCN	CS(=O)(=O)CS(=O)(=O)N[CH]N + [H]	92.1
aminomethyl	CS(=O)(=O)CS(=O)(=O)NCCN	CS(=O)(=O)CS(=O)(=O)N[CH]CN + [H]	93.2
dimethylamino	CN(C)CNS(=O)(=O)CS(C)(=O)=O	CN(C)[CH]NS(=O)(=O)CS(C)(=O)=O + [H]	93.2
hydroxymethyl	CS(=O)(=O)CS(=O)(=O)NCCO	CS(=O)(=O)CS(=O)(=O)N[CH]CO + [H]	93.4
acetamido	CC(=O)NCNS(=O)(=O)CS(C)(=O)=O	CC(=O)N[CH]NS(=O)(=O)CS(C)(=O)=O + [H]	94.9
hydroxy	CS(=O)(=O)CS(=O)(=O)NCO	CS(=O)(=O)CS(=O)(=O)N[CH]O + [H]	95.0
trifluoromethyl	CS(=O)(=O)CS(=O)(=O)NCC(F)(F)F	CS(=O)(=O)CS(=O)(=O)N[CH]C(F)(F)F + [H]	96.4
bromo	CS(=O)(=O)CS(=O)(=O)NCBr	CS(=O)(=O)CS(=O)(=O)N[CH]Br + [H]	97.9
methoxy	COCNS(=O)(=O)CS(C)(=O)=O	CO[CH]NS(=O)(=O)CS(C)(=O)=O + [H]	98.1
acetoxy	CC(=O)OCNS(=O)(=O)CS(C)(=O)=O	CC(=O)O[CH]NS(=O)(=O)CS(C)(=O)=O + [H]	101.0

substituent	molecule	product	bond dissociation enthalpy (kcal/mol)
benzyl	ClCc1cccc(CCc2ccccc2)c1	ClCc1c[c]cc(CCc2ccccc2)c1 + [H]	112.6
cyclobutyl	ClCc1cccc(CC2CCC2)c1	ClCc1c[c]cc(CC2CCC2)c1 + [H]	112.7
methyl	CCc1cccc(CCl)c1	CCc1c[c]cc(CCl)c1 + [H]	112.7
H	Cc1cccc(CCl)c1	Cc1c[c]cc(CCl)c1 + [H]	112.7
oxiranyl	ClCc1cccc(CC2CO2)c1	ClCc1c[c]cc(CC2CO2)c1 + [H]	112.8
vinyl	C=CCc1cccc(CCl)c1	C=CCc1c[c]cc(CCl)c1 + [H]	112.8
acetyl	CC(=O)Cc1cccc(CCl)c1	CC(=O)Cc1c[c]cc(CCl)c1 + [H]	112.9
formyl	O=CCc1cccc(CCl)c1	O=CCc1c[c]cc(CCl)c1 + [H]	113.0
carboxy	O=C(O)Cc1cccc(CCl)c1	O=C(O)Cc1c[c]cc(CCl)c1 + [H]	113.0
chloro	ClCc1cccc(CCl)c1	ClCc1c[c]cc(CCl)c1 + [H]	113.1
cyano	N#CCc1cccc(CCl)c1	N#CCc1c[c]cc(CCl)c1 + [H]	113.2

substituent	molecule	product	bond dissociation enthalpy (kcal/mol)
mercapto	O=C1CCC1S	O=C1C[CH]C1S + [H]	100.8
4-methylphenyl	Cc1ccc(C2CCC2=O)cc1	Cc1ccc(C2[CH]CC2=O)cc1 + [H]	101.1
2-thienyl	O=C1CCC1c1cccs1	O=C1C[CH]C1c1cccs1 + [H]	101.3
4-pyridyl	O=C1CCC1c1ccncc1	O=C1C[CH]C1c1ccncc1 + [H]	101.3
4-nitrophenyl	O=C1CCC1c1ccc([N+](=O)[O-])cc1	O=C1C[CH]C1c1ccc([N+](=O)[O-])cc1 + [H]	101.4
methylsulfonyl	CS(=O)(=O)C1CCC1=O	CS(=O)(=O)C1[CH]CC1=O + [H]	101.4
chloromethyl	O=C1CCC1CCl	O=C1C[CH]C1CCl + [H]	101.4
2-hydroxyethyl	O=C1CCC1CCO	O=C1C[CH]C1CCO + [H]	101.5
hydroxymethyl	O=C1CCC1CO	O=C1C[CH]C1CO + [H]	101.5
cyano	N#CC1CCC1=O	N#CC1[CH]CC1=O + [H]	101.9
phenoxy	O=C1CCC1Oc1ccccc1	O=C1C[CH]C1Oc1ccccc1 + [H]	102.0
carbamoyl	NC(=O)C1CCC1=O	NC(=O)C1[CH]CC1=O + [H]	102.2